## Conformers, calculated (gas phase, atoms numbered as in the SMILES, hydrogens last, machine-learned potential, ±0.4 kJ/mol)

### CCc1ccc2ccc(S)nc2c1

conformer: shape | relative energy (kJ/mol)
1: C1-C2-C3-C4 -75°; C8-C9-S10-H23 -179° | 0.0
2: C1-C2-C3-C4 180°; C8-C9-S10-H23 180° | 1.7

### CC(C)c1c(NC(=O)c2cncnc2)cccc1B(O)O

1: C1-C2-C4-C5 -58°; C4-C5-N6-C7 -152°; C5-N6-C7-O8 -1°; N6-C7-C9-C10 28°; C17-C18-B19-O20 43° | 0.0
2: C1-C2-C4-C5 137°; C4-C5-N6-C7 135°; C5-N6-C7-O8 161°; N6-C7-C9-C10 -33°; C17-C18-B19-O20 115° | 6.9
3: C1-C2-C4-C5 -75°; C4-C5-N6-C7 -149°; C5-N6-C7-O8 -1°; N6-C7-C9-C10 23°; C17-C18-B19-O20 -29° | 11.7

### NC/C=C/c1cccc(OC(F)(F)F)c1

1: H16-N1-C2-C3 53°; N1-C2-C3-C4 -117°; C3-C4-C5-C6 170°; C8-C9-O10-C11 -94°; C9-O10-C11-F12 58° | 0.0
2: H16-N1-C2-C3 66°; N1-C2-C3-C4 -125°; C3-C4-C5-C6 -170°; C8-C9-O10-C11 -173°; C9-O10-C11-F12 -64° | 1.4
3: H16-N1-C2-C3 174°; N1-C2-C3-C4 125°; C3-C4-C5-C6 -167°; C8-C9-O10-C11 -175°; C9-O10-C11-F12 -63° | 1.5
4: H16-N1-C2-C3 67°; N1-C2-C3-C4 -124°; C3-C4-C5-C6 -4°; C8-C9-O10-C11 1°; C9-O10-C11-F12 179° | 1.5
5: H16-N1-C2-C3 177°; N1-C2-C3-C4 125°; C3-C4-C5-C6 -8°; C8-C9-O10-C11 1°; C9-O10-C11-F12 -62° | 1.5

### CC(=O)Nc1ccc2ccc(C3CC3)cc2n1

1: C1-C2-N4-C5 178°; C2-N4-C5-C6 1°; C10-C11-C12-C13 -36° | 0.0
2: C1-C2-N4-C5 -177°; C2-N4-C5-C6 -4°; C10-C11-C12-C13 145° | 1.0
3: C1-C2-N4-C5 178°; C2-N4-C5-C6 1°; C10-C11-C12-C13 -144° | 1.0
4: C1-C2-N4-C5 1°; C2-N4-C5-C6 180°; C10-C11-C12-C13 145° | 12.3
5: C1-C2-N4-C5 1°; C2-N4-C5-C6 -177°; C10-C11-C12-C13 -79° | 15.6

### CN(/C=C/O)CB(O)O

1: C1-N2-C3-C4 5°; C3-C4-O5-H15 1°; C1-N2-C6-B7 -77°; N2-C6-B7-O8 162°; C6-B7-O8-H18 177° | 0.0
2: C1-N2-C3-C4 -3°; C3-C4-O5-H15 2°; C1-N2-C6-B7 -68°; N2-C6-B7-O8 157°; C6-B7-O8-H18 177° | 4.5
3: C1-N2-C3-C4 4°; C3-C4-O5-H15 2°; C1-N2-C6-B7 66°; N2-C6-B7-O8 176°; C6-B7-O8-H18 -1° | 21.6
4: C1-N2-C3-C4 -4°; C3-C4-O5-H15 139°; C1-N2-C6-B7 -68°; N2-C6-B7-O8 -172°; C6-B7-O8-H18 -178° | 32.6

### C=C(/C=C/c1ccccc1)Cc1ccccc1

1: C1-C2-C3-C4 179°; C3-C4-C5-C6 170°; C1-C2-C11-C12 -112°; C2-C11-C12-C13 -143° | 0.0
2: C1-C2-C3-C4 -179°; C3-C4-C5-C6 16°; C1-C2-C11-C12 113°; C2-C11-C12-C13 143° | 0.1
3: C1-C2-C3-C4 -180°; C3-C4-C5-C6 175°; C1-C2-C11-C12 0°; C2-C11-C12-C13 -90° | 0.9
4: C1-C2-C3-C4 36°; C3-C4-C5-C6 15°; C1-C2-C11-C12 118°; C2-C11-C12-C13 -67° | 10.6
5: C1-C2-C3-C4 -32°; C3-C4-C5-C6 173°; C1-C2-C11-C12 -116°; C2-C11-C12-C13 54° | 10.7